**Reaction enthalpies from bond strengths, computed (gas phase, 298.15 K, bond dissociation enthalpies in kJ/mol, from a machine-learned potential, ±1.9 kJ/mol)**

C#CCC[N+](C)(C)[O-] + [H][H] → C#CC + C[N+](C)(C)[O-]: ΔH -39 kJ/mol
  broken: C-C in C#CCC[N+](C)(C)[O-] 333, H-H in [H][H] 435
  formed: C-H in C#CC 383, C-H in C[N+](C)(C)[O-] 424